Isomers (computed, isolated molecules, 298.15 K):

**C7H15O2PS2 (±0.9 kJ/mol)**

isomer,relative enthalpy (kJ/mol)
C[P@](CS(C)(=O)=O)[C@@H]1CCSC1,0.2
C[P@](CS(C)(=O)=O)[C@H]1CCSC1,0.0

**C10H16NP (±2 kJ/mol)**

isomer,relative enthalpy (kJ/mol)
CN(C)c1cccc(P(C)C)c1,45.7
CN(C)[P@H]CCc1ccccc1,47.6
CP(C)c1cccc(CCN)c1,5.3
CP(C)[C@H](CN)c1ccccc1,4.9
Cc1ccc([P@H]CN(C)C)cc1,83.4
CP(C)Cc1cccc(CN)c1,0.0
CC(C)c1cccnc1P(C)C,6.7
CN(C)C[P@H]Cc1ccccc1,79.6

**C14H13N5O3S2 (±4 kJ/mol)**

isomer,relative enthalpy (kJ/mol)
COc1cc(C(=O)N[C@]23C[C@H]2NCS3)ccc1C(=O)c1nnns1,122.5
C[C@H](c1nnns1)c1nocc1/C=C\c1ccccc1S(N)(=O)=O,152.1
O=C(Oc1ccncc1)c1cnnnc1NC(=O)C1CSCSC1,0.0

**C11H11N5S (±3 kJ/mol)**

isomer,relative enthalpy (kJ/mol)
C(=C/c1ncnc2c1CCSC2)/c1nnc[nH]1,0.0
C=Cc1nnc(C(C)(C)CC#N)c2snnc12,160.8
CN(C)c1nnccc1C#Cc1sncc1N,241.1

**C16H15N5O (±1.3 kJ/mol)**

isomer,relative enthalpy (kJ/mol)
NN/C(=N\c1ccccn1)c1cc2ccccc2cc1NO,6.8
NN/C(=N/c1ccccn1)c1cc2ccccc2cc1NO,0.0

**C5H7NO (±0.7 kJ/mol)**

isomer,relative enthalpy (kJ/mol)
N=C/C=C/[C@H]1CO1,0.0
N=C/C=C\[C@H]1CO1,5.1

**C11H20N2OS (±3 kJ/mol)**

isomer,relative enthalpy (kJ/mol)
C1CN[C@H]2CCC[C@@]2(O[C@@H]2NCCS2)C1,0.0
N[C@H]1CSCC[C@@H]2CCCC[C@]21/C=N/O,107.3
CSCN(C)[C@](C)(CC#N)[C@@H]1CCOC1,85.0
C1CN[C@H]2[C@H](C1)CN[C@H]1CCOCS[C@H]21,9.8
S[C@]12CNCCC[C@H]1CC[C@H]1OCN[C@H]12,17.0

**C13H12ClF3 (±1.1 kJ/mol)**

isomer,relative enthalpy (kJ/mol)
FC(F)(F)c1ccc([C@H]2CCC=C[C@@H]2Cl)cc1,0.0
FC(F)(F)c1ccc([C@H]2CCC=C[C@H]2Cl)cc1,1.9